## Computed reaction enthalpies from bond strengths (gas phase, 298.15 K, bond dissociation enthalpies in kJ/mol, machine-learned potential, ±3 kJ/mol)

CC(C)c1ccc([N+](=O)[O-])s1 + Br (hydrogen bromide) → CBr (bromomethane) + CCc1ccc([N+](=O)[O-])s1
Broken: C-C in CC(C)c1ccc([N+](=O)[O-])s1 302, Br-H in Br (hydrogen bromide) 365
Formed: C-Br in CBr (bromomethane) 294, C-H in CCc1ccc([N+](=O)[O-])s1 345
ΔH = 667 - 639 = 28 kJ/mol

CC(C)c1ccc([Si](C)(C)C)s1 + C (methane) → CC (ethane) + CCc1ccc([Si](C)(C)C)s1
Broken: C-C in CC(C)c1ccc([Si](C)(C)C)s1 311, C-H in C (methane) 438
Formed: C-C in CC (ethane) 377, C-H in CCc1ccc([Si](C)(C)C)s1 354
ΔH = 749 - 731 = 18 kJ/mol

CCc1ccc(-c2ccc(C(F)(F)F)cc2)s1 + OO (hydrogen peroxide) → CCc1ccc(O)s1 + Oc1ccc(C(F)(F)F)cc1
Broken: C-C in CCc1ccc(-c2ccc(C(F)(F)F)cc2)s1 518, O-O in OO (hydrogen peroxide) 210
Formed: C-O in CCc1ccc(O)s1 461, C-O in Oc1ccc(C(F)(F)F)cc1 470
ΔH = 728 - 931 = -203 kJ/mol

CCc1ccc(-c2ccc([N+](=O)[O-])cc2)s1 + Cl (hydrogen chloride) → CCc1ccc(-c2ccc([N+](=O)[O-])c(Cl)c2)s1 + [H][H] (hydrogen)
Broken: C-H in CCc1ccc(-c2ccc([N+](=O)[O-])cc2)s1 483, Cl-H in Cl (hydrogen chloride) 431
Formed: C-Cl in CCc1ccc(-c2ccc([N+](=O)[O-])c(Cl)c2)s1 386, H-H in [H][H] (hydrogen) 435
ΔH = 914 - 821 = 93 kJ/mol